Computed reaction energies (isolated molecules, 298.15 K, from a machine-learned potential, ±0.9 kcal/mol):

reaction: reaction enthalpy (kcal/mol)
CC(C)c1cccc(NC(=O)C[N+](=O)[O-])c1 + ClCl ⇌ CC(CCl)c1cccc(NC(=O)C[N+](=O)[O-])c1 + Cl: -28.6
C=Cc1cc(C2CC2)cc(SC)n1 + O[N+](=O)[O-] ⇌ C=Cc1nc(SC)cc(C2CC2)c1[N+](=O)[O-] + O: -24.3
COC(=O)c1cccc(C(=O)OCCO)c1 + ClCl ⇌ COC(=O)c1ccc(Cl)c(C(=O)OCCO)c1 + Cl: -24.8
NCc1cc2ccc(Cl)cc2o1 + O[N+](=O)[O-] ⇌ NCc1oc2cc(Cl)ccc2c1[N+](=O)[O-] + O: -27.9